Isomers, calculated (gas phase, 298.15 K, ±0.3 kcal/mol)

C14H12F3N5

isomer: enthalpy above the lowest of these (kcal/mol)
C/C(=C(F)/C(=N\c1ccnnc1)C(F)F)c1cncc(N)c1: 0.0
C/C(=C(F)/C(=N/c1ccnnc1)C(F)F)c1cncc(N)c1: 6.1
C/C(=C(F)\C(=N/c1ccnnc1)C(F)F)c1cncc(N)c1: 5.3
C/C(=C(F)\C(=N\c1ccnnc1)C(F)F)c1cncc(N)c1: 8.0

C16H27N3O2S2

CS[C@H]1C[C@H](CCCc2cc[nH]n2)N(C(=O)OC(C)(C)C)CS1: 0.0
CS[C@H]1C[C@@H](CCCc2cc[nH]n2)N(C(=O)OC(C)(C)C)CS1: 0.4